Tautomers, calculated (gas phase, 298.15 K, ±0.4 kcal/mol)

tautomer A: tautomer B, ΔH (A to B) (kcal/mol), ΔG (A to B) (kcal/mol)
- CC(=O)OC(=O)CBr: C=C(O)OC(=O)CBr, 19.2, 19.9
- CC(=O)OC(=O)CBr: C=C(O)OC(O)=CBr, 42.4, 43.0
- CC(=O)OC(=O)CBr: CC(=O)OC(O)=CBr, 17.5, 17.6
- CC(=O)OC(=O)CC#N: CC(=O)OC(O)=CC#N, 10.9, 11.1
- CC(=O)OC(=O)CC#N: C=C(O)OC(=O)CC#N, 19.8, 20.4
- CC(=O)OC(=O)CC#N: C=C(O)OC(O)=CC#N, 36.8, 37.3
- CC(=O)OC(=O)CC=O: C=C(O)OC(=O)CC=O, 19.5, 20.0
- CC(=O)OC(=O)CC=O: C=C(O)OC(=O)C=CO, 15.3, 16.9
- CC(=O)OC(=O)CC=O: C=C(O)OC(O)=CC=O, 26.1, 27.4
- CC(=O)OC(=O)CC=O: CC(=O)OC(=O)C=CO, -2.3, -1.6
- CC(=O)OC(=O)CCO: CC(=O)OC(O)=CCO, 18.5, 18.3
- CC(=O)OC(=O)CCO: C=C(O)OC(O)=CCO, 43.0, 43.3
- CC(=O)OC(=O)CCO: C=C(O)OC(=O)CCO, 17.9, 19.1
- CC(=O)OC(=O)CF: C=C(O)OC(=O)CF, 19.2, 19.7
- CC(=O)OC(=O)CF: CC(=O)OC(O)=CF, 18.7, 18.8
- CC(=O)OC(=O)CF: C=C(O)OC(O)=CF, 43.8, 44.0
- CC(=O)OC(C)=O: C=C(O)OC(=C)O, 43.8, 45.0
- CC(=O)OC(C)=O: C=C(O)OC(C)=O, 17.5, 18.2